**Calculated reaction enthalpies from bond strengths (gas phase, 298.15 K, bond dissociation enthalpies in kJ/mol, from a machine-learned potential, ±1.9 kJ/mol)**

C=CCCCN=O + BrBr → C=CCCC(Br)N=O + Br; broken C-H in C=CCCCN=O 292.7, Br-Br in BrBr 192.5; formed C-Br in C=CCCC(Br)N=O 166.5, H-Br in Br 364.7; ΔH 485.2 - 531.2 = -46.0 kJ/mol

CC#CC(C)N=O + F → CF + CC#CCN=O; broken C-C in CC#CC(C)N=O 241.7, F-H in F 570.3; formed C-F in CF 461.5, C-H in CC#CCN=O 279.2; ΔH 812.0 - 740.7 = 71.3 kJ/mol

CC#CCCN=O + N → CC#CN + CCN=O; broken C-C in CC#CCCN=O 514.6, N-H in N 448.6; formed C-N in CC#CN 497.2, C-H in CCN=O 423.0; ΔH 963.2 - 920.2 = 43.0 kJ/mol

CC(Br)N=O + Br → BrBr + CCN=O; broken Br-C in CC(Br)N=O 159.3, Br-H in Br 364.7; formed Br-Br in BrBr 192.5, C-H in CCN=O 290.0; ΔH 524.0 - 482.5 = 41.5 kJ/mol

CC(C#N)N=O + F → CF + N#CCN=O; broken C-C in CC(C#N)N=O 253.3, F-H in F 570.3; formed C-F in CF 461.5, C-H in N#CCN=O 289.7; ΔH 823.6 - 751.2 = 72.4 kJ/mol